Relaxed molecules, computed positions (Å). Atoms in the order of the SMILES, hydrogens last

Positions:
C1 -0.091 -1.630 -1.034
C2 0.267 -0.355 -0.870
C3 -0.075 0.698 -1.861
C4 -0.776 1.991 -1.367
C5 0.069 2.789 -2.382
C6 1.058 1.604 -2.409
O7 0.170 -2.691 -0.222
C8 0.929 -2.420 0.945
C9 0.159 -1.654 1.968
C10 -1.081 -1.798 2.496
C11 -1.250 -0.720 3.423
C12 -0.096 -0.011 3.389
O13 0.777 -0.563 2.504
H14 -0.661 -1.953 -1.894
H15 0.818 -0.034 0.007
H16 -0.637 0.269 -2.694
H17 -1.860 2.038 -1.438
H18 -0.475 2.213 -0.343
H19 0.449 3.761 -2.078
H20 -0.450 2.893 -3.334
H21 1.517 1.326 -3.356
H22 1.838 1.727 -1.657
H23 1.208 -3.400 1.324
H24 1.838 -1.868 0.698
H25 -1.789 -2.567 2.244
H26 -2.110 -0.505 4.032
H27 0.251 0.862 3.908

Bonds of each atom but hydrogen, with their lengths:
C1: C2 1.334, O7 1.361, H14 1.081
C2: C1 1.334, C3 1.486, H15 1.084
C3: C2 1.486, C4 1.552, C6 1.551, H16 1.093
C4: C3 1.552, C5 1.543, H17 1.087, H18 1.090
C5: C4 1.543, C6 1.544, H19 1.087, H20 1.089
C6: C3 1.551, C5 1.544, H21 1.088, H22 1.090
O7: C1 1.361, C8 1.418
C8: O7 1.418, C9 1.492, H23 1.087, H24 1.092
C9: C8 1.492, C10 1.355, O13 1.364
C10: C9 1.355, C11 1.432, H25 1.075
C11: C10 1.432, C12 1.355, H26 1.076
C12: C11 1.355, O13 1.360, H27 1.073
O13: C9 1.364, C12 1.360

Double bond: C1=C2
Aromatic bonds: C9:C10, C9:O13, C10:C11, C11:C12, C12:O13

SMILES: C(=C\C1CCC1)/OCc1ccco1


Positions:
Si1 -0.103 2.322 0.316
C2 -0.167 0.492 -0.069
C3 0.616 -0.577 0.458
C4 0.132 -1.674 -0.180
S5 0.580 -3.352 -0.075
O6 -0.854 -1.337 -1.022
N7 -1.042 0.056 -0.945
H8 -1.395 2.766 0.861
H9 0.220 3.079 -0.904
H10 0.959 2.514 1.320
H11 1.403 -0.531 1.188
H12 -0.348 -3.758 -0.946

Bonds of each atom but hydrogen, with their lengths:
Si1: C2 1.871, H8 1.471, H9 1.472, H10 1.474
C2: Si1 1.871, C3 1.426, N7 1.313
C3: C2 1.426, C4 1.358, H11 1.074
C4: C3 1.358, S5 1.740, O6 1.340
S5: C4 1.740, H12 1.336
O6: C4 1.340, N7 1.408
N7: C2 1.313, O6 1.408

Aromatic bonds: C2:C3, C2:N7, C3:C4, C4:O6, O6:N7

SMILES: [SiH3]c1cc(S)on1


Positions:
C1 -2.143 1.549 -0.043
C2 -1.582 1.802 1.332
O3 -2.246 2.274 2.228
C4 -0.130 1.404 1.552
C5 -0.060 -0.065 1.851
C6 0.370 -1.026 1.018
C7 0.867 -0.827 -0.333
C8 1.290 -1.837 -1.103
C9 1.807 -1.676 -2.490
F10 1.748 -0.356 -2.898
H11 -3.217 1.696 -0.040
H12 -1.895 0.540 -0.373
H13 -1.681 2.243 -0.746
H14 0.242 1.975 2.401
H15 0.457 1.654 0.670
H16 -0.420 -0.358 2.828
H17 0.355 -2.050 1.372
H18 0.893 0.174 -0.742
H19 1.277 -2.854 -0.726
H20 1.221 -2.266 -3.197
H21 2.848 -1.996 -2.557

Bonds of each atom but hydrogen, with their lengths:
C1: C2 1.506, H11 1.084, H12 1.090, H13 1.091
C2: C1 1.506, O3 1.211, C4 1.522
O3: C2 1.211
C4: C2 1.522, C5 1.501, H14 1.089, H15 1.089
C5: C4 1.501, C6 1.343, H16 1.082
C6: C5 1.343, C7 1.453, H17 1.084
C7: C6 1.453, C8 1.339, H18 1.082
C8: C7 1.339, C9 1.489, H19 1.085
C9: C8 1.489, F10 1.383, H20 1.091, H21 1.091
F10: C9 1.383

Double bonds: C2=O3, C5=C6, C7=C8

SMILES: CC(=O)C/C=C\C=C\CF


Positions:
O1 0.245 -2.735 0.596
C2 -0.651 -2.079 0.096
C3 -0.754 -1.921 -1.404
C4 -0.262 -0.543 -1.781
C5 1.065 -0.193 -1.527
C6 1.538 1.075 -1.832
C7 0.660 1.990 -2.387
F8 1.108 3.224 -2.671
C9 -0.660 1.682 -2.652
C10 -1.115 0.404 -2.340
C11 -1.679 -1.364 0.944
C12 -1.101 -0.814 2.254
O13 -0.592 -1.847 3.064
C14 -0.064 0.252 1.996
C15 1.265 0.227 2.313
C16 1.946 1.420 1.936
C17 1.120 2.328 1.341
S18 -0.485 1.739 1.235
H19 -0.148 -2.698 -1.868
H20 -1.793 -2.039 -1.715
H21 1.732 -0.918 -1.076
H22 2.559 1.363 -1.633
H23 -1.310 2.426 -3.085
H24 -2.147 0.146 -2.538
H25 -2.460 -2.092 1.186
H26 -2.140 -0.563 0.365
H27 -1.922 -0.368 2.817
H28 -0.040 -2.392 2.486
H29 1.724 -0.609 2.817
H30 2.997 1.594 2.105
H31 1.362 3.306 0.960

Bonds of each atom but hydrogen, with their lengths:
O1: C2 1.218
C2: O1 1.218, C3 1.512, C11 1.512
C3: C2 1.512, C4 1.511, H19 1.089, H20 1.091
C4: C3 1.511, C5 1.396, C10 1.392
C5: C4 1.396, C6 1.387, H21 1.083
C6: C5 1.387, C7 1.384, H22 1.079
C7: C6 1.384, F8 1.343, C9 1.381
F8: C7 1.343
C9: C7 1.381, C10 1.392, H23 1.079
C10: C4 1.392, C9 1.392, H24 1.082
C11: C2 1.512, C12 1.534, H25 1.095, H26 1.091
C12: C11 1.534, O13 1.408, C14 1.509, H27 1.091
O13: C12 1.408, H28 0.967
C14: C12 1.509, C15 1.367, S18 1.723
C15: C14 1.367, C16 1.424, H29 1.079
C16: C15 1.424, C17 1.364, H30 1.079
C17: C16 1.364, S18 1.713, H31 1.077
S18: C14 1.723, C17 1.713

Double bond: O1=C2
Aromatic bonds: C4:C5, C4:C10, C5:C6, C6:C7, C7:C9, C9:C10, C14:C15, C14:S18, C15:C16, C16:C17, C17:S18

SMILES: O=C(Cc1ccc(F)cc1)C[C@@H](O)c1cccs1